# Calculated enthalpies of isomers (isolated molecules, 298.15 K)

## C7H6N2 (±0.018 eV)

isomer: enthalpy above the lowest of these (eV)
C=C(C#N)/C=C/CC#N: 1.050
C#Cc1ncccc1N: 1.256
C#Cc1c[nH]c(C=C)n1: 1.749
C#CNc1cccnc1: 1.783
[N-]=[N+]=Cc1ccccc1: 1.106
N#CCc1cccnc1: 0.000
C#CCc1ccncn1: 1.469
C=Cc1ccc(C#N)[nH]1: 0.416

## C12H13BrClN3 (±0.012 eV)

CN[C@H]1C[C@@]1(Br)C#Cc1ccc(NN)cc1Cl: 0.000
CN[C@H]1C[C@]1(Br)C#Cc1ccc(NN)cc1Cl: 0.069

## C12H17Cl2NS (±0.011 eV)

CC(C)[C@H]1[C@H](C#N)C(Cl)(Cl)[C@@]2(C)CSC[C@H]12: 0.284
CC(C)[C@H]1[C@H](C#N)C(Cl)(Cl)[C@]2(C)CSC[C@@H]12: 0.393
CC(C)[C@H]1[C@H](C#N)C(Cl)(Cl)[C@@]2(C)CSC[C@@H]12: 0.116
CC(C)[C@H]1[C@H](C#N)C(Cl)(Cl)[C@]2(C)CSC[C@H]12: 0.000

## C8H10N6OS (±0.011 eV)

CCN(C)c1nnoc1/C=N/c1cnns1: 0.000
CCN(C)c1nnoc1/C=N\c1cnns1: 0.188

## C8H15P (±0.008 eV)

C/C=C(\C1CC1)P(C)C: 0.001
C/C=C(/C1CC1)P(C)C: 0.000

## C9H12O2 (±0.009 eV)

C#C[C@H]1CCC(=O)[C@@H](OC)C1: 0.038
C#C[C@H]1CCC(=O)[C@H](OC)C1: 0.000

## C8H13O3P (±0.01 eV)

CP(C)[C@H](O)/C=C/C(=O)[C@@H]1CO1: 0.014
CP(C)[C@H](O)/C=C\C(=O)[C@@H]1CO1: 0.055
CP(C)[C@H](O)/C=C\C(=O)[C@H]1CO1: 0.000
CP(C)[C@H](O)/C=C/C(=O)[C@H]1CO1: 0.003

## C9H13FO2 (±0.01 eV)

C=C[C@H](CF)C[C@H](C=C)C(=O)O: 0.023
C=C[C@H](CF)C[C@@H](C=C)C(=O)O: 0.000